## Proton affinities (calculated, isolated molecules, 298.15 K, machine-learned potential, ±0.5 kcal/mol)

### C#CC(CC=C)=NO

ion formed,atom,proton affinity (kcal/mol)
C#CC(CC=C)=[NH+]O,N,208.8
C#CC(CC=C)=N[OH2+],O,183.1

### C#CC(CF)=NO

ion formed,atom,proton affinity (kcal/mol)
C#CC(CF)=[NH+]O,N,200.9
C#CC(CF)=N[OH2+],O,175.2

### C#CC(CN(C)C)=NO

ion formed,atom,proton affinity (kcal/mol)
C#CC(C[NH+](C)C)=NO,N,229.5
C#CC(CN(C)C)=[NH+]O,N,214.9